Conformers of C[C@@H](CS)N=[N+]=[N-], calculated (gas phase, atoms numbered as in the SMILES, hydrogens last, ±0.1 kcal/mol)

conformer	shape	energy above the lowest (kcal/mol)
1	C1-C2-C3-S4 -174°; C2-C3-S4-H14 -60°; C1-C2-N5-N6 69°	0.00
2	C1-C2-C3-S4 60°; C2-C3-S4-H14 61°; C1-C2-N5-N6 58°	0.45
3	C1-C2-C3-S4 -172°; C2-C3-S4-H14 -54°; C1-C2-N5-N6 -58°	0.75
4	C1-C2-C3-S4 -66°; C2-C3-S4-H14 75°; C1-C2-N5-N6 -56°	0.97
5	C1-C2-C3-S4 -64°; C2-C3-S4-H14 -70°; C1-C2-N5-N6 -57°	0.98